Proton affinities of CS(=O)(=O)C1CCN(C(N)=O)C1, calculated (gas phase, 298.15 K, machine-learned potential, ±0.5 kcal/mol):

ion formed: atom, proton affinity (kcal/mol)
- CS(=O)(=O)C1CCN(C(N)=[OH+])C1: O, 219.9